**Bond strengths (calculated, gas phase, 298.15 K, some bonds left out, ±0.5 kcal/mol)**

COOC[N+](=O)[O-]

| bond | radicals formed | bond dissociation enthalpy (kcal/mol) |
| --- | --- | --- |
| O-O | methoxy radical (C[O]) + [O]C[N+](=O)[O-] | 39.9 |
| C-O | CO[O] + [CH2][N+](=O)[O-] | 69.4 |
| C-O | methyl radical ([CH3]) + [O]OC[N+](=O)[O-] | 74.4 |

N#CC(O)(CF)CBr

| bond | radicals formed | bond dissociation enthalpy (kcal/mol) |
| --- | --- | --- |
| C-Br | [CH2]C(O)(C#N)CF + bromine atom ([Br]) | 70.3 |
| C-C | N#C[C](O)CBr + [CH2]F | 76.8 |
| C-C | N#C[C](O)CF + [CH2]Br | 76.9 |
| C-O | N#C[C](CF)CBr + hydroxyl radical ([OH]) | 84.6 |
| C-H | N#CC(O)([CH]Br)CF + hydrogen atom ([H]) | 100.7 |
| C-H | N#CC(O)([CH]F)CBr + hydrogen atom ([H]) | 101.9 |
| C-C | [C]#N + O[C](CF)CBr | 105.1 |
| O-H | N#CC([O])(CF)CBr + hydrogen atom ([H]) | 110.6 |
| C-F | [CH2]C(O)(C#N)CBr + fluorine atom ([F]) | 111.6 |

C=CC1CCC(C2CCC2)C1

| bond | radicals formed | bond dissociation enthalpy (kcal/mol) |
| --- | --- | --- |
| C-H | C=C[C]1CCC(C2CCC2)C1 + hydrogen atom ([H]) | 81.2 |
| C-C | C=CC1C[CH]CC1 + [CH]1CCC1 | 87.1 |
| C-H | C=CC1CC[C](C2CCC2)C1 + hydrogen atom ([H]) | 94.4 |
| C-H | C=CC1C[CH]C(C2CCC2)C1 + hydrogen atom ([H]) | 96.4 |
| C-H | C=CC1[CH]CC(C2CCC2)C1 + hydrogen atom ([H]) | 96.8 |
| C-H | C=CC1[CH]C(C2CCC2)CC1 + hydrogen atom ([H]) | 96.8 |
| C-C | vinyl radical ([CH]=C) + [CH]1CCC(C2CCC2)C1 | 97.2 |
| C-H | C=CC1CCC([C]2CCC2)C1 + hydrogen atom ([H]) | 98.5 |
| C-H | C=CC1CCC(C2C[CH]C2)C1 + hydrogen atom ([H]) | 99.9 |
| C-H | C=CC1CCC(C2[CH]CC2)C1 + hydrogen atom ([H]) | 100.3 |
| C-H | C=[C]C1CCC(C2CCC2)C1 + hydrogen atom ([H]) | 108.0 |
| C-H | [CH]=CC1CCC(C2CCC2)C1 + hydrogen atom ([H]) | 111.2 |

NC(=O)CC(=O)C=CCC1CC1

| bond | radicals formed | bond dissociation enthalpy (kcal/mol) |
| --- | --- | --- |
| C-H | NC(=O)CC(=O)C=C[CH]C1CC1 + hydrogen atom ([H]) | 79.8 |
| C-C | [CH2]C(N)=O + O=[C]C=CCC1CC1 | 81.0 |
| C-C | [CH2]C=CC(=O)CC(N)=O + [CH]1CC1 | 82.2 |
| C-C | N[C]=O + [CH2]C(=O)C=CCC1CC1 | 82.5 |
| C-H | NC(=O)[CH]C(=O)C=CCC1CC1 + hydrogen atom ([H]) | 90.7 |
| C-C | NC(=O)C[C]=O + [CH]=CCC1CC1 | 98.9 |
| C-C | [CH]=CC(=O)CC(N)=O + [CH2]C1CC1 | 99.4 |
| C-N | amino radical ([NH2]) + O=[C]CC(=O)C=CCC1CC1 | 101.4 |
| C-H | NC(=O)CC(=O)C=CC[C]1CC1 + hydrogen atom ([H]) | 106.7 |
| C-H | NC(=O)CC(=O)C=[C]CC1CC1 + hydrogen atom ([H]) | 107.3 |
| C-H | NC(=O)CC(=O)[C]=CCC1CC1 + hydrogen atom ([H]) | 108.9 |
| C-H | NC(=O)CC(=O)C=CCC1[CH]C1 + hydrogen atom ([H]) | 109.1 |
| N-H | [NH]C(=O)CC(=O)C=CCC1CC1 + hydrogen atom ([H]) | 114.3 |

CN(C)C1CCN(Cl)C(=O)C1

| bond | radicals formed | bond dissociation enthalpy (kcal/mol) |
| --- | --- | --- |
| Cl-N | CN(C)C1CC[N]C(=O)C1 + chlorine atom ([Cl]) | 62.3 |
| C-N | methyl radical ([CH3]) + C[N]C1CCN(Cl)C(=O)C1 | 77.0 |
| C-N | C[N]C + O=C1C[CH]CCN1Cl | 77.9 |
| C-H | CN(C)[C]1CCN(Cl)C(=O)C1 + hydrogen atom ([H]) | 91.5 |
| C-H | [CH2]N(C)C1CCN(Cl)C(=O)C1 + hydrogen atom ([H]) | 91.8 |
| C-H | CN(C)C1C[CH]N(Cl)C(=O)C1 + hydrogen atom ([H]) | 93.2 |
| C-H | CN(C)C1[CH]C(=O)N(Cl)CC1 + hydrogen atom ([H]) | 95.0 |
| C-H | CN(C)C1[CH]CN(Cl)C(=O)C1 + hydrogen atom ([H]) | 100.2 |

CCC(=O)N(C)CO

| bond | radicals formed | bond dissociation enthalpy (kcal/mol) |
| --- | --- | --- |
| C-C | ethyl radical ([CH2]C) + CN([C]=O)CO | 86.8 |
| C-C | methyl radical ([CH3]) + [CH2]C(=O)N(C)CO | 86.8 |
| C-N | CCC(=O)[N]CO + methyl radical ([CH3]) | 89.6 |
| C-O | [CH2]N(C)C(=O)CC + hydroxyl radical ([OH]) | 91.1 |
| C-N | CCC(=O)[N]C + [CH2]O | 91.8 |
| C-N | CC[C]=O + C[N]CO | 92.0 |
| C-H | [CH2]N(CO)C(=O)CC + hydrogen atom ([H]) | 92.5 |
| C-H | CCC(=O)N(C)[CH]O + hydrogen atom ([H]) | 92.6 |
| C-H | C[CH]C(=O)N(C)CO + hydrogen atom ([H]) | 94.0 |
| C-H | [CH2]CC(=O)N(C)CO + hydrogen atom ([H]) | 102.5 |
| O-H | CCC(=O)N(C)C[O] + hydrogen atom ([H]) | 107.1 |